Deprotonation enthalpies (computed, gas phase, 298.15 K, ±0.5 kcal/mol):

**CN(CF)C(=O)CS(C)(=O)=O**

ion formed: atom; deprotonation enthalpy (kcal/mol)
CN(CF)C(=O)[CH-]S(C)(=O)=O: C; 341.0
[CH2-]S(=O)(=O)CC(=O)N(C)CF: C; 357.9

**COC(NC(=O)c1ccccc1)S(C)(=O)=O**

COC([N-]C(=O)c1ccccc1)S(C)(=O)=O: N; 332.2
[CH2-]S(=O)(=O)C(NC(=O)c1ccccc1)OC: C; 355.6
CO[C-](NC(=O)c1ccccc1)S(C)(=O)=O: C; 360.7

**C#CCC1C=C(CC(=O)O)C1**

C#CCC1C=C(CC(=O)[O-])C1: O; 340.0
C#CCC1C=C([CH-]C(=O)O)C1: C; 348.7

**CCc1nc(S)cs1**

CCc1nc([S-])cs1: S; 339.8

**C#CC1OC1Cc1ccccc1**

[C-]#CC1OC1Cc1ccccc1: C; 366.6

**Nc1ccc(C=CCS)cc1**

Nc1ccc(C=CC[S-])cc1: S; 350.4
[NH-]c1ccc(C=CCS)cc1: N; 357.2

**C=CNC(N)C=C**

C=C[N-]C(N)C=C: N; 364.9
C=CNC([NH-])C=C: N; 382.8

**NCc1cccc(C(=O)O)c1**

NCc1cccc(C(=O)[O-])c1: O; 338.7
[NH-]Cc1cccc(C(=O)O)c1: N; 386.0

**NCc1ncccc1S**

NCc1ncccc1[S-]: S; 331.7

**N#CC1CCN(C=O)CC1**

N#C[C-]1CCN(C=O)CC1: C; 364.6